Computed positions (Å) and forces (eV/Å, ±0.009), distorted molecules. Atoms in the order of the SMILES, hydrogens last

NC(=O)COC(=O)/C=C\[C@H]1CO1

Energy above the relaxed shape: 7.19 eV

Positions:
N1 1.57 -0.68 3.49
C2 1.88 0.71 3.20
O3 2.34 1.53 4.00
C4 1.17 1.02 1.94
O5 0.50 0.26 1.36
C6 0.16 0.22 0.11
O7 0.21 1.32 -0.47
C8 -0.49 -1.00 -0.35
C9 -1.28 -0.86 -1.64
C10 -1.65 0.13 -2.37
C11 -1.57 0.03 -3.84
O12 -2.94 -0.14 -3.34
H13 1.22 -1.29 2.95
H14 2.12 -0.92 4.56
H15 1.92 1.44 1.31
H16 0.35 1.90 2.08
H17 -0.39 -1.97 0.10
H18 -1.77 -2.04 -1.84
H19 -1.55 1.17 -2.02
H20 -1.13 -1.09 -4.28
H21 -1.39 0.79 -4.57

Forces:
N1 7.00 7.00 10.02
C2 -2.37 -2.39 2.36
O3 -0.23 -1.92 -1.82
C4 5.11 14.32 4.80
O5 -7.17 -15.00 -4.38
C6 -0.94 3.32 -1.24
O7 0.09 -1.90 -0.62
C8 -2.33 1.95 -5.19
C9 2.94 -12.08 9.46
C10 -2.84 7.46 -6.31
C11 -0.87 -5.29 -1.04
O12 3.27 0.91 1.01
H13 -2.69 -4.96 -4.48
H14 -2.48 0.37 -4.58
H15 0.89 1.03 -0.60
H16 2.56 -0.25 0.95
H17 0.06 0.06 0.09
H18 1.40 3.78 -0.01
H19 -0.45 -0.58 0.09
H20 -1.05 3.30 1.30
H21 0.11 0.88 0.20

Bond to hydrogen, length, relaxed length, force on H away from its neighbour:
N1–H13 0.89 1.00 7.20
N1–H14 1.23 1.01 -5.18
C4–H15 1.07 1.08 1.39
C4–H16 1.21 1.09 -1.81
C8–H17 1.07 1.08 -0.01
C9–H18 1.29 1.08 -3.98
C10–H19 1.10 1.07 -0.56
C11–H20 1.28 1.08 -3.69
C11–H21 1.07 1.08 0.51

N#CC[C@H](Cl)CF

Energy above the relaxed shape: 4.56 eV

Positions:
N1 -1.92 1.28 -1.62
C2 -1.59 0.45 -1.00
C3 -0.95 -0.46 0.15
C4 0.31 -0.23 0.85
Cl5 -0.08 1.38 1.62
C6 1.18 0.24 -0.12
F7 1.56 -0.93 -0.90
H8 -0.83 -1.46 -0.31
H9 -1.82 -0.68 0.87
H10 0.78 -0.67 1.37
H11 2.19 0.57 0.23
H12 1.08 1.03 -0.94

Forces:
N1 -3.22 7.03 -5.92
C2 5.53 -7.97 8.70
C3 -5.32 -4.03 -1.23
C4 -12.11 14.36 -10.94
Cl5 0.32 0.45 1.33
C6 7.48 1.76 -5.92
F7 -0.43 0.35 0.42
H8 -0.18 0.40 -0.22
H9 1.23 0.64 -0.94
H10 9.15 -11.45 12.57
H11 -0.92 -0.44 0.63
H12 -1.54 -1.08 1.53

Bond to hydrogen, length, relaxed length, force on H away from its neighbour:
C3–H8 1.11 1.09 -0.29
C3–H9 1.15 1.09 -1.64
C4–H10 0.83 1.08 19.18
C6–H11 1.12 1.09 -0.76
C6–H12 1.14 1.09 -1.71